Calculated positions (Å), relaxed molecules. Atoms in no particular order

atom x y z
H1 0.559 4.184 2.085
C2 -0.846 -2.285 -2.031
C3 -2.120 -2.627 -2.475
H4 1.147 -2.428 0.396
H5 1.430 -1.487 -1.073
C6 -1.700 -1.974 0.193
C7 0.760 -1.606 -0.212
C8 1.629 4.290 2.266
H9 1.856 5.306 2.565
C10 2.220 2.837 0.529
H11 -3.799 -2.316 0.447
H12 0.870 1.877 1.874
H13 -2.277 -2.877 -3.515
H14 -0.018 -2.267 -2.729
H15 -1.532 -1.702 1.225
O16 2.361 4.056 1.074
H17 2.038 0.521 -0.675
C18 -3.186 -2.641 -1.586
H19 1.935 3.594 3.047
H20 2.809 2.747 -0.374
C21 1.471 1.818 0.978
C22 1.434 0.571 0.240
C23 -2.972 -2.312 -0.250
C24 -0.624 -1.959 -0.696
H25 -4.177 -2.900 -1.930
N26 0.732 -0.420 0.627

Bonds of each atom but hydrogen, with their lengths:
C2: C3 1.392, H14 1.083, C24 1.392
C3: C2 1.392, H13 1.081, C18 1.388
C6: H15 1.080, C23 1.389, C24 1.396
C7: H4 1.093, H5 1.097, C24 1.508, N26 1.453
C8: H1 1.090, H9 1.083, O16 1.418, H19 1.090
C10: O16 1.343, H20 1.082, C21 1.342
O16: C8 1.418, C10 1.343
C18: C3 1.388, C23 1.392, H25 1.081
C21: C10 1.342, H12 1.081, C22 1.449
C22: H17 1.098, C21 1.449, N26 1.275
C23: C6 1.389, H11 1.082, C18 1.392
C24: C2 1.392, C6 1.396, C7 1.508
N26: C7 1.453, C22 1.275

Double bonds: C10=C21, C22=N26
Aromatic bonds: C2:C3, C2:C24, C3:C18, C6:C23, C6:C24, C18:C23

C10=C21 E: O16 and C22 on opposite sides
C22=N26 E: C21 and C7 on opposite sides

SMILES: CO/C=C/C=N/Cc1ccccc1

Atoms in the order of the SMILES: C8, O16, C10, C21, C22, N26, C7, C24, C6, C23, C18, C3, C2

atom x y z
C1 -0.963 1.015 1.398
C2 -0.867 -2.739 -1.200
H3 1.308 -1.177 -3.022
C4 3.060 1.800 0.924
C5 -1.643 0.757 0.030
H6 3.404 1.393 -0.025
H7 -1.543 1.672 -0.552
H8 0.350 0.786 -1.855
H9 -2.258 -1.918 0.213
H10 -1.187 -3.761 -1.039
C11 0.515 -1.308 -2.297
H12 3.636 1.336 1.723
H13 -2.704 0.582 0.209
H14 3.261 2.868 0.932
N15 -1.395 -1.030 2.990
C16 -1.472 -1.703 -0.499
C17 1.636 1.538 1.105
H18 -1.461 1.871 1.858
C19 0.463 1.311 1.260
C20 -0.023 -0.206 -1.644
N21 0.111 -2.564 -2.091
C22 -1.179 -0.128 2.300
C23 -1.045 -0.397 -0.719

Bonds of each atom but hydrogen, with their lengths:
C1: C5 1.549, H18 1.092, C19 1.463, C22 1.472
C2: H10 1.083, C16 1.390, N21 1.335
C4: H6 1.088, H12 1.089, H14 1.087, C17 1.459
C5: C1 1.549, H7 1.089, H13 1.090, C23 1.500
C11: H3 1.082, C20 1.389, N21 1.335
N15: C22 1.156
C16: C2 1.390, H9 1.082, C23 1.392
C17: C4 1.459, C19 1.205
C19: C1 1.463, C17 1.205
C20: H8 1.081, C11 1.389, C23 1.392
N21: C2 1.335, C11 1.335
C22: C1 1.472, N15 1.156
C23: C5 1.500, C16 1.392, C20 1.392

Triple bonds: N15#C22, C17#C19
Aromatic bonds: C2:C16, C2:N21, C11:C20, C11:N21, C16:C23, C20:C23

C1 [C@H]: H18, C22, C5 anticlockwise seen from C19

SMILES: CC#C[C@H](C#N)Cc1ccncc1

Atoms in the order of the SMILES: C4, C17, C19, C1, C22, N15, C5, C23, C20, C11, N21, C2, C16